Torsional profiles of C=C/C=C/C1CCC1, computed (gas phase, the rest relaxed at each angle, atoms numbered as in the SMILES, hydrogens last, ±0.4 kJ/mol):

C1-C2-C3-C4 angle (degrees): relative energy (kJ/mol)
- -120: 23
- -60: 17
- 0: 15
- 60: 17
- 120: 23
- 180: 0